**Computed proton affinity by substituent (gas phase, 298.15 K, from a machine-learned potential, ±2 kJ/mol)**

| substituent | molecule | product | proton affinity (kJ/mol) |
| --- | --- | --- | --- |
| bromo | FC(F)(F)c1cccc(OCBr)c1 | FC(F)(F)c1cccc([OH+]CBr)c1 | 726.6 |
| cyano | N#CCOc1cccc(C(F)(F)F)c1 | N#CC[OH+]c1cccc(C(F)(F)F)c1 | 707.6 |
| methoxycarbonyl | COC(=O)COc1cccc(C(F)(F)F)c1 | COC(=O)C[OH+]c1cccc(C(F)(F)F)c1 | 798.4 |
| ethynyl | C#CCOc1cccc(C(F)(F)F)c1 | C#CC[OH+]c1cccc(C(F)(F)F)c1 | 758.1 |
| formyl | O=CCOc1cccc(C(F)(F)F)c1 | O=CC[OH+]c1cccc(C(F)(F)F)c1 | 775.1 |
| phenyl | FC(F)(F)c1cccc(OCc2ccccc2)c1 | FC(F)(F)c1cccc([OH+]Cc2ccccc2)c1 | 794.0 |
| H | COc1cccc(C(F)(F)F)c1 | C[OH+]c1cccc(C(F)(F)F)c1 | 754.0 |
| isopropyl | CC(C)COc1cccc(C(F)(F)F)c1 | CC(C)C[OH+]c1cccc(C(F)(F)F)c1 | 783.6 |
| methyl | CCOc1cccc(C(F)(F)F)c1 | CC[OH+]c1cccc(C(F)(F)F)c1 | 772.3 |
| trifluoromethyl | FC(F)(F)COc1cccc(C(F)(F)F)c1 | FC(F)(F)C[OH+]c1cccc(C(F)(F)F)c1 | 718.5 |
| cyclopropyl | FC(F)(F)c1cccc(OCC2CC2)c1 | FC(F)(F)c1cccc([OH+]CC2CC2)c1 | 792.5 |
| acetyl | CC(=O)COc1cccc(C(F)(F)F)c1 | CC(=O)C[OH+]c1cccc(C(F)(F)F)c1 | 801.7 |
| tert-butyl | CC(C)(C)COc1cccc(C(F)(F)F)c1 | CC(C)(C)C[OH+]c1cccc(C(F)(F)F)c1 | 785.6 |
| methoxy | COCOc1cccc(C(F)(F)F)c1 | COC[OH+]c1cccc(C(F)(F)F)c1 | 773.8 |
| vinyl | C=CCOc1cccc(C(F)(F)F)c1 | C=CC[OH+]c1cccc(C(F)(F)F)c1 | 780.2 |
| nitro | O=[N+]([O-])COc1cccc(C(F)(F)F)c1 | O=[N+]([O-])C[OH+]c1cccc(C(F)(F)F)c1 | 720.3 |
| fluoro | FCOc1cccc(C(F)(F)F)c1 | FC[OH+]c1cccc(C(F)(F)F)c1 | 722.0 |
| methylthio | CSCOc1cccc(C(F)(F)F)c1 | CSC[OH+]c1cccc(C(F)(F)F)c1 | 780.6 |
| mercapto | FC(F)(F)c1cccc(OCS)c1 | FC(F)(F)c1cccc([OH+]CS)c1 | 764.6 |
| carboxy | O=C(O)COc1cccc(C(F)(F)F)c1 | O=C(O)C[OH+]c1cccc(C(F)(F)F)c1 | 779.8 |